Vibrations, computed (isolated molecules, harmonic)

COB(O/C(=C\c1nnns1)CO)N(N)[C@H]1O[C@@](F)(OC)C[C@H]1O, C10H17BFN5O6S:

Frequencies (harmonic, cm-1): 13, 22, 27, 42, 48, 52, 54, 61, 89, 90, 96, 110, 123, 153, 167, 194, 205, 214, 251, 256, 264, 297, 304, 312, 331, 352, 364, 365, 377, 382, 397, 427, 463, 497, 518, 550, 590, 596, 598, 624, 669, 678, 690, 701, 714, 751, 767, 803, 839, 846, 886, 904, 939, 953, 984, 990, 1014, 1028, 1056, 1066, 1070, 1092, 1123, 1128, 1154, 1179, 1186, 1187, 1192, 1202, 1206, 1220, 1234, 1250, 1259, 1265, 1286, 1286, 1343, 1355, 1359, 1364, 1366, 1374, 1377, 1400, 1416, 1437, 1469, 1475, 1488, 1493, 1501, 1511, 1512, 1516, 1518, 1526, 1709, 1716, 3044, 3047, 3057, 3063, 3098, 3109, 3123, 3124, 3128, 3152, 3163, 3166, 3222, 3472, 3538, 3818, 3830
Zero-point energy: 820 kJ/mol
Entropy at 298.15 K (vibrations below 60 cm^-1 counted as 60): 711.9 J/(mol K)
Rotational constants (GHz): 0.362, 0.122, 0.114

COB(O/C(C)=C\O)c1nnsn1, C5H8BN3O3S:

Frequencies (harmonic, cm-1): 26, 34, 46, 85, 106, 145, 159, 173, 198, 223, 250, 286, 305, 408, 441, 479, 537, 548, 600, 618, 632, 681, 756, 789, 856, 862, 872, 974, 1010, 1051, 1074, 1157, 1165, 1190, 1195, 1230, 1265, 1315, 1345, 1394, 1420, 1434, 1474, 1479, 1504, 1511, 1516, 1531, 1765, 3039, 3058, 3109, 3136, 3142, 3158, 3240, 3772
Zero-point energy: 393 kJ/mol
Entropy at 298.15 K (vibrations below 60 cm^-1 counted as 60): 491.7 J/(mol K)
Rotational constants (GHz): 1.226, 0.410, 0.336